**Geometry (computed, gas phase, Å, at the energy minimum)**

19
C7H9NO2
H 0.3709 -3.5788 3.2071
C -0.4331 0.7633 -0.8365
N 0.6859 -0.9905 -0.6775
H -1.8041 -1.3054 0.3869
H 1.8550 2.0254 -1.4216
O 0.8495 -0.0855 -2.8520
H 1.3877 -1.7049 -0.5707
H -0.4380 2.7338 0.0268
C -0.0480 -2.8105 2.6063
C -1.0902 -0.8788 1.0936
C 0.0253 2.2056 -0.8053
C -0.5441 -1.9403 1.9360
C 0.4453 -0.1399 -1.7185
H 0.7073 0.3284 1.0013
O 1.4245 2.3107 -0.6112
C 0.0068 -0.1622 0.3253
H -1.4951 0.6881 -1.0718
H -1.6259 -0.1572 1.7130
H -0.2796 2.6987 -1.7311
SMILES: C#CC[C@H]1NC(=O)[C@@H]1CO

15
C6H6ClNO
Cl -0.5547 -1.7020 -2.2589
C 1.8091 0.9336 0.5814
H 1.8345 -0.8994 -0.4485
C 2.2846 1.7416 1.3386
H 0.0280 -1.0044 1.2463
H -1.2165 1.3930 0.8542
O -3.0909 0.2575 -1.0026
H 0.9989 0.4044 -1.2817
C -2.0380 -0.0637 -0.5324
C 1.1764 -0.0418 -0.3035
C -0.1416 -0.5102 0.2898
H 2.7236 2.4527 1.9933
N -1.1755 0.5210 0.3530
C -1.1094 -1.2946 -0.6403
H -1.5285 -2.1878 -0.1888
SMILES: C#CC[C@H]1NC(=O)[C@H]1Cl

15
C6H6ClNO
O 1.9751 1.3131 -2.3009
H 0.0318 -1.4925 -0.3195
H -0.1192 1.0139 1.4249
C -1.8761 -0.0680 1.0546
H -0.7724 0.6849 -1.7535
C 1.7669 -0.1315 -0.2188
H -4.1205 -0.1805 0.7585
C 1.3796 0.6962 -1.4659
C 0.2585 -0.4512 -0.0953
Cl 2.8329 -1.4951 -0.5275
C -0.4229 -0.0074 1.1885
H 2.1759 0.4556 0.5982
C -3.0678 -0.1273 0.8861
N 0.0559 0.4408 -1.2367
H -0.0977 -0.6509 2.0073
SMILES: C#CC[C@H]1NC(=O)[C@@H]1Cl